Rearrangement of the acyl azide to the isocyanate by substituent, calculated (isolated molecules, 298.15 K, ±0.02 eV):

{"substituent": "formyl", "molecule": "[N-]=[N+]=NC(=O)CC=O", "product": "O=C=NCC=O + N#N", "reaction_enthalpy_ev": -2.427}
{"substituent": "cyclopropyl", "molecule": "[N-]=[N+]=NC(=O)CC1CC1", "product": "O=C=NCC1CC1 + N#N", "reaction_enthalpy_ev": -2.371}
{"substituent": "cyclobutyl", "molecule": "[N-]=[N+]=NC(=O)CC1CCC1", "product": "O=C=NCC1CCC1 + N#N", "reaction_enthalpy_ev": -2.331}
{"substituent": "methyl", "molecule": "CCC(=O)N=[N+]=[N-]", "product": "CCN=C=O + N#N", "reaction_enthalpy_ev": -2.313}
{"substituent": "dimethylphosphino", "molecule": "CP(C)CC(=O)N=[N+]=[N-]", "product": "CP(C)CN=C=O + N#N", "reaction_enthalpy_ev": -2.209}